Computed conformers (isolated molecules, atoms numbered as in the SMILES, hydrogens last, ±0.4 kJ/mol)

CS(=O)(=O)[C@@]12CCC[C@@H]1[C@](F)(Cl)[C@@H](N)[C@H](NO)N2C(F)(F)F:

conformer  shape                                                                                                                                                                                                                                                                         relative energy (kJ/mol)
1          C1-S2-C5-C6 46°; C10-C13-N14-H34 -78°; C13-C15-N16-O17 -51°; C15-N16-O17-H38 -115°; C15-N18-C19-F20 162°; S2 on C5 axial; C6 on C5 equatorial; C8 on C9 axial; F11 on C10 axial; Cl12 on C10 equatorial; N14 on C13 equatorial; N16 on C15 equatorial; C19 on N18 equatorial  0.00
2          C1-S2-C5-C6 171°; C10-C13-N14-H34 -151°; C13-C15-N16-O17 -41°; C15-N16-O17-H38 -113°; C15-N18-C19-F20 -70°                                                                                                                                                                    13.14
3          C1-S2-C5-C6 170°; C10-C13-N14-H34 47°; C13-C15-N16-O17 146°; C15-N16-O17-H38 117°; C15-N18-C19-F20 -65°; hydrogen bond N16-H···N14 2.07 Å                                                                                                                                     23.43
4          C1-S2-C5-C6 166°; C10-C13-N14-H34 67°; C13-C15-N16-O17 -41°; C15-N16-O17-H38 -114°; C15-N18-C19-F20 168°; S2 on C5 axial; C6 on C5 equatorial; C8 on C9 axial; F11 on C10 axial; Cl12 on C10 equatorial; N14 on C13 equatorial; N16 on C15 equatorial; C19 on N18 equatorial  23.52
5          C1-S2-C5-C6 48°; C10-C13-N14-H34 55°; C13-C15-N16-O17 155°; C15-N16-O17-H38 -117°; C15-N18-C19-F20 -68°; S2 on C5 axial; C6 on C5 equatorial; C8 on C9 axial; F11 on C10 axial; Cl12 on C10 equatorial; N14 on C13 equatorial; N16 on C15 equatorial; C19 on N18 equatorial   28.23

CS(=O)(=O)[C@@]12CCC[C@@H]1[C@](F)(Cl)[C@H](N)[C@@H](NO)N2C(F)(F)F:

conformer  shape                                                                                                                                                                       relative energy (kJ/mol)
1          C1-S2-C5-C6 71°; C10-C13-N14-H34 -49°; C13-C15-N16-O17 34°; C15-N16-O17-H38 84°; C15-N18-C19-F20 162°; hydrogen bond O17-H···O4 1.90 Å                                      0.00
2          C1-S2-C5-C6 85°; C10-C13-N14-H34 54°; C13-C15-N16-O17 69°; C15-N16-O17-H38 -111°; C15-N18-C19-F20 154°                                                                      6.67
3          C1-S2-C5-C6 87°; C10-C13-N14-H34 68°; C13-C15-N16-O17 -162°; C15-N16-O17-H38 53°; C15-N18-C19-F20 20°                                                                       8.17
4          C1-S2-C5-C6 140°; C10-C13-N14-H34 -58°; C13-C15-N16-O17 69°; C15-N16-O17-H38 -126°; C15-N18-C19-F20 165°                                                                    19.79
5          C1-S2-C5-C6 -59°; C10-C13-N14-H34 61°; C13-C15-N16-O17 -74°; C15-N16-O17-H38 50°; C15-N18-C19-F20 -159°; hydrogen bond N16-H···O3 2.28 Å; hydrogen bond O17-H···N14 2.04 Å  30.75

CS(=O)(=O)[C@@]12CCC[C@H]1[C@@](F)(Cl)[C@@H](N)[C@@H](NO)N2C(F)(F)F:

conformer  shape                                                                                                                                                                                                                                                                                                                                       relative energy (kJ/mol)
1          C1-S2-C5-C6 84°; C10-C13-N14-H34 60°; C13-C15-N16-O17 23°; C15-N16-O17-H38 92°; C15-N18-C19-F20 38°; S2 on C5 axial; C6 on C5 equatorial; C8 on C9 equatorial; F11 on C10 equatorial; Cl12 on C10 axial; N14 on C13 equatorial; N16 on C15 axial; C19 on N18 equatorial; hydrogen bond N14-H···O17 2.12 Å; hydrogen bond O17-H···O3 1.78 Å  0.00
2          C1-S2-C5-C6 77°; C10-C13-N14-H34 44°; C13-C15-N16-O17 -68°; C15-N16-O17-H38 -126°; C15-N18-C19-F20 -44°; hydrogen bond N14-H···O4 1.90 Å; hydrogen bond N16-H···N14 2.23 Å                                                                                                                                                                  3.18
3          C1-S2-C5-C6 83°; C10-C13-N14-H34 -70°; C13-C15-N16-O17 80°; C15-N16-O17-H38 -72°; C15-N18-C19-F20 62°; hydrogen bond N14-H···O4 1.87 Å; hydrogen bond O17-H···N14 1.93 Å                                                                                                                                                                    5.27
4          C1-S2-C5-C6 100°; C10-C13-N14-H34 -76°; C13-C15-N16-O17 81°; C15-N16-O17-H38 -73°; C15-N18-C19-F20 -63°; hydrogen bond N14-H···O4 1.88 Å; hydrogen bond O17-H···N14 1.92 Å                                                                                                                                                                  5.28
5          C1-S2-C5-C6 31°; C10-C13-N14-H34 43°; C13-C15-N16-O17 -175°; C15-N16-O17-H38 -110°; C15-N18-C19-F20 -11°; S2 on C5 axial; C6 on C5 equatorial; C8 on C9 equatorial; F11 on C10 equatorial; Cl12 on C10 axial; N14 on C13 equatorial; N16 on C15 axial; C19 on N18 equatorial; hydrogen bond O17-H···O4 1.91 Å                               7.95

N#Cc1ccc([C@@H]2CCC=C[C@@H]2CCO)cc1:

conformer  shape                                                                               relative energy (kJ/mol)
1          C5-C6-C7-C8 21°; C11-C12-C13-C14 53°; C12-C13-C14-O15 55°; C13-C14-O15-H32 177°     0.00
2          C5-C6-C7-C8 84°; C11-C12-C13-C14 178°; C12-C13-C14-O15 -55°; C13-C14-O15-H32 -176°  0.21
3          C5-C6-C7-C8 83°; C11-C12-C13-C14 177°; C12-C13-C14-O15 -54°; C13-C14-O15-H32 -66°   1.05
4          C5-C6-C7-C8 24°; C11-C12-C13-C14 147°; C12-C13-C14-O15 -59°; C13-C14-O15-H32 177°   2.85
5          C5-C6-C7-C8 -96°; C11-C12-C13-C14 165°; C12-C13-C14-O15 67°; C13-C14-O15-H32 58°    3.03

N#Cc1ccc([C@@H]2CCC=C[C@H]2CCO)cc1:

conformer  shape                                                                               relative energy (kJ/mol)
1          C5-C6-C7-C8 55°; C11-C12-C13-C14 57°; C12-C13-C14-O15 75°; C13-C14-O15-H32 178°     0.00
2          C5-C6-C7-C8 84°; C11-C12-C13-C14 -75°; C12-C13-C14-O15 -63°; C13-C14-O15-H32 180°   1.20
3          C5-C6-C7-C8 62°; C11-C12-C13-C14 65°; C12-C13-C14-O15 -170°; C13-C14-O15-H32 -61°   4.03
4          C5-C6-C7-C8 98°; C11-C12-C13-C14 -160°; C12-C13-C14-O15 64°; C13-C14-O15-H32 -178°  4.57
5          C5-C6-C7-C8 63°; C11-C12-C13-C14 -73°; C12-C13-C14-O15 68°; C13-C14-O15-H32 67°     5.49

N#Cc1ccc(C2=C[C@@H]2CN)cc1:

conformer  shape                                                         relative energy (kJ/mol)
1          C5-C6-C7-C8 168°; C8-C9-C10-N11 -147°; C9-C10-N11-H20 178°    0.00
2          C5-C6-C7-C8 -172°; C8-C9-C10-N11 -142°; C9-C10-N11-H20 -169°  1.54
3          C5-C6-C7-C8 -177°; C8-C9-C10-N11 88°; C9-C10-N11-H20 177°     3.24
4          C5-C6-C7-C8 180°; C8-C9-C10-N11 -23°; C9-C10-N11-H20 -179°    3.59
5          C5-C6-C7-C8 -172°; C8-C9-C10-N11 -146°; C9-C10-N11-H20 60°    4.00